**Effects of one substituent (computed, gas phase, 298.15 K, ±2 kJ/mol)**

**Bond dissociation enthalpy**

{"substituent": "vinyl", "molecule": "C=CCC(=N)OCP(C)C", "product": "C=C[CH]C(=N)OCP(C)C + [H]", "bond_dissociation_enthalpy_kj_per_mol": 351.9}
{"substituent": "acetamido", "molecule": "CC(=O)NCC(=N)OCP(C)C", "product": "CC(=O)N[CH]C(=N)OCP(C)C + [H]", "bond_dissociation_enthalpy_kj_per_mol": 357.8}
{"substituent": "4-methoxyphenyl", "molecule": "COc1ccc(CC(=N)OCP(C)C)cc1", "product": "COc1ccc([CH]C(=N)OCP(C)C)cc1 + [H]", "bond_dissociation_enthalpy_kj_per_mol": 360.4}
{"substituent": "phenyl", "molecule": "CP(C)COC(=N)Cc1ccccc1", "product": "CP(C)COC(=N)[CH]c1ccccc1 + [H]", "bond_dissociation_enthalpy_kj_per_mol": 365.6}
{"substituent": "dimethylphosphino", "molecule": "CP(C)COC(=N)CP(C)C", "product": "CP(C)[CH]C(=N)OCP(C)C + [H]", "bond_dissociation_enthalpy_kj_per_mol": 376.9}
{"substituent": "bromo", "molecule": "CP(C)COC(=N)CBr", "product": "CP(C)COC(=N)[CH]Br + [H]", "bond_dissociation_enthalpy_kj_per_mol": 388.3}
{"substituent": "cyclopropyl", "molecule": "CP(C)COC(=N)CC1CC1", "product": "CP(C)COC(=N)[CH]C1CC1 + [H]", "bond_dissociation_enthalpy_kj_per_mol": 396.2}
{"substituent": "H", "molecule": "CC(=N)OCP(C)C", "product": "[CH2]C(=N)OCP(C)C + [H]", "bond_dissociation_enthalpy_kj_per_mol": 402.7}

**Proton affinity**

{"substituent": "difluoromethyl", "molecule": "NC(C[N+](=O)[O-])C(F)F", "product": "[NH3+]C(C[N+](=O)[O-])C(F)F", "proton_affinity_kj_per_mol": 860.1}
{"substituent": "H", "molecule": "NCC[N+](=O)[O-]", "product": "[NH3+]CC[N+](=O)[O-]", "proton_affinity_kj_per_mol": 883.9}
{"substituent": "chloromethyl", "molecule": "NC(CCl)C[N+](=O)[O-]", "product": "[NH3+]C(CCl)C[N+](=O)[O-]", "proton_affinity_kj_per_mol": 884.1}
{"substituent": "phenyl", "molecule": "NC(C[N+](=O)[O-])c1ccccc1", "product": "[NH3+]C(C[N+](=O)[O-])c1ccccc1", "proton_affinity_kj_per_mol": 908.0}
{"substituent": "isopropyl", "molecule": "CC(C)C(N)C[N+](=O)[O-]", "product": "CC(C)C([NH3+])C[N+](=O)[O-]", "proton_affinity_kj_per_mol": 909.3}
{"substituent": "4-methylphenyl", "molecule": "Cc1ccc(C(N)C[N+](=O)[O-])cc1", "product": "Cc1ccc(C([NH3+])C[N+](=O)[O-])cc1", "proton_affinity_kj_per_mol": 915.3}
{"substituent": "benzyl", "molecule": "NC(Cc1ccccc1)C[N+](=O)[O-]", "product": "[NH3+]C(Cc1ccccc1)C[N+](=O)[O-]", "proton_affinity_kj_per_mol": 921.0}
{"substituent": "aminomethyl", "molecule": "NCC(N)C[N+](=O)[O-]", "product": "NCC([NH3+])C[N+](=O)[O-]", "proton_affinity_kj_per_mol": 927.0}
{"substituent": "2-hydroxyethyl", "molecule": "NC(CCO)C[N+](=O)[O-]", "product": "[NH3+]C(CCO)C[N+](=O)[O-]", "proton_affinity_kj_per_mol": 942.0}